**Deprotonation enthalpies, calculated (isolated molecules, 298.15 K, ±2 kJ/mol)**

C#CCC(=O)OCSC:

ion formed,atom,deprotonation enthalpy (kJ/mol)
C#C[CH-]C(=O)OCSC,C,1448
[C-]#CCC(=O)OCSC,C,1547

C#CCC(=O)OCc1ccccc1:

ion formed,atom,deprotonation enthalpy (kJ/mol)
C#C[CH-]C(=O)OCc1ccccc1,C,1461
[C-]#CCC(=O)OCc1ccccc1,C,1550

C#CCCC(=O)OC:

ion formed,atom,deprotonation enthalpy (kJ/mol)
C#CC[CH-]C(=O)OC,C,1539
[C-]#CCCC(=O)OC,C,1582